Geometry (computed, gas phase, Å, at the energy minimum):

**C[S@](=O)[C@H]1C(=O)OC[C@H]1c1ccc([N+](=O)[O-])cc1, C11H11NO5S**

Rotational constants (GHz): 0.934, 0.194, 0.181

29
C[S@](=O)[C@H]1C(=O)OC[C@H]1c1ccc([N+](=O)[O-])cc1
H -1.0101 -1.3260 -1.9395
H 1.3895 -1.3026 -3.8481
N -1.2350 3.5763 2.8486
H 1.5971 0.5786 0.8305
H 1.5739 0.4562 -4.1470
O 0.7677 -3.2338 -2.7034
S 0.9193 0.0755 -1.9474
C 0.5867 0.8078 1.1379
C 1.0032 -2.1796 0.5586
H 0.8433 -2.7629 1.4603
H 1.1297 2.7007 2.0202
H -0.0549 -0.2659 -4.0896
C -0.9660 2.3099 2.1541
O 2.2890 -0.1372 -1.4154
C 0.6755 -2.6568 -1.6590
C -0.4572 -0.0769 0.8515
C 0.3360 2.0068 1.7926
C -0.2355 -1.3852 0.1388
H -2.5696 -0.4202 1.0274
H -3.0231 1.7316 2.1888
H 1.8837 -1.5509 0.6625
O -2.3950 3.8225 3.1441
O -0.2831 4.3036 3.0870
C -2.0249 1.4583 1.8860
C -0.0706 -1.3572 -1.3906
O 1.2348 -3.1014 -0.5197
C 0.9585 -0.3173 -3.6941
H -1.1063 -2.0166 0.3294
C -1.7565 0.2627 1.2356

**C[S@](=O)[C@H]1C(=O)OC[C@@H]1c1ccc([N+](=O)[O-])cc1, C11H11NO5S**

Rotational constants (GHz): 0.957, 0.177, 0.167

29
C[S@](=O)[C@H]1C(=O)OC[C@@H]1c1ccc([N+](=O)[O-])cc1
C -0.7815 0.2983 2.2259
H -2.0439 0.4533 -0.3809
O -2.5634 -1.7179 -4.5644
C 0.5628 0.9520 0.3434
O -0.5203 -1.9616 -5.2441
H 0.5977 -0.3961 4.4126
H 2.0002 0.0180 -1.7403
S 1.9771 0.2865 2.5870
O -1.2325 1.4937 1.8067
H 0.2842 2.8253 1.4155
H 1.1745 -1.1008 -3.8057
H -2.8465 -0.6640 -2.4441
H 2.3499 -0.6495 4.6853
C -0.8708 -0.9347 -3.2116
O 1.8711 1.6958 3.0309
C 0.9389 -0.1327 -1.8874
C -1.7937 -0.5081 -2.2700
H 1.4384 -1.7800 3.6468
C -1.3297 0.1162 -1.1205
C 1.5299 -0.7470 3.9784
H -0.9032 2.5724 0.1003
C -0.3121 2.0947 0.8763
C 0.0392 0.3104 -0.9176
H 0.5563 -1.0812 1.2385
N -1.3557 -1.5887 -4.4341
C 0.4926 -0.7585 -3.0435
O -1.3594 -0.3777 3.0271
C 0.5232 -0.0309 1.5225
H 1.5767 1.3131 0.1669

**C[S@](=O)[C@@H]1C(=O)OC[C@@H]1c1ccc([N+](=O)[O-])cc1, C11H11NO5S**

Rotational constants (GHz): 0.686, 0.235, 0.208

29
C[S@](=O)[C@@H]1C(=O)OC[C@@H]1c1ccc([N+](=O)[O-])cc1
C -1.0121 0.8893 -2.2159
H -2.6011 2.4446 -0.4417
C -0.0153 0.5099 0.7812
C 2.4343 -0.0035 1.9520
C 2.3702 0.9019 0.9059
O 3.7629 -1.0503 3.5175
O 4.7158 0.2868 2.1038
C 0.0881 -0.3991 1.8358
H -1.1808 -1.6749 -3.4561
H 1.4095 -1.3598 3.2472
S -0.8374 -1.7046 -1.1040
C -1.5492 2.1661 -0.3906
C 1.1360 1.1567 0.3236
H 3.2691 1.3889 0.5632
H -2.6415 -0.1892 -1.3465
O -0.6155 0.6193 -3.3112
H -2.6336 -2.2495 -2.5551
H -0.7939 -0.9242 2.1736
H 1.0819 1.8620 -0.4943
H -0.9972 2.9143 0.1702
H -1.2223 -3.3218 -2.7492
H -2.1448 0.4979 0.8679
O -1.0163 2.1499 -1.7293
O -1.5659 -2.3842 -0.0050
C -1.5490 -2.2909 -2.6387
C 1.3134 -0.6607 2.4319
N 3.7377 -0.2768 2.5722
C -1.5741 -0.0436 -1.1559
C -1.3691 0.7455 0.1476